# Calculated dissociation curves of CO[C@@H](F)Cl and N-methylacetamide, CNC(C)=O, Cl···C (gas phase, molecules kept rigid in the shapes that they have in contact, zero with the same shapes far apart, machine-learned potential, ±0.4 kJ/mol)

| distance (Å) | interaction energy (kJ/mol) |
| --- | --- |
| 3.46 | -12.6 |
| 3.66 | -21.8 |
| 3.86 | -23.9 |
| 4.06 | -22.6 |
| 4.26 | -20.0 |
| 4.56 | -15.6 |
| 4.86 | -11.8 |
| 5.36 | -7.3 |
| 5.86 | -4.6 |
| 6.86 | -2.0 |
| 7.86 | -0.9 |
| 9.86 | -0.3 |